# Computed geometry (gas phase, Å, at the energy minimum)

## CC(C)c1cc(SCF)cnn1, C8H11FN2S

23
CC(C)c1cc(SCF)cnn1
C -1.276 -0.080 -2.345
C -0.768 3.615 -0.811
H 1.229 -0.170 1.565
C 0.776 -1.067 1.137
N -0.479 -1.629 -0.845
F 0.564 3.794 -0.494
C -0.219 -1.643 2.142
H -0.985 -0.913 2.405
H 0.428 1.462 0.122
H -0.712 -2.515 1.715
C -0.048 0.701 -0.480
C -0.749 1.003 -1.629
C 1.879 -2.074 0.823
H 2.593 -1.669 0.107
H -1.835 0.074 -3.259
H -1.261 3.154 0.042
H -1.202 4.588 -1.030
N -1.139 -1.342 -1.966
H 0.294 -1.945 3.055
H 2.416 -2.336 1.734
S -1.007 2.618 -2.270
H 1.447 -2.979 0.399
C 0.053 -0.646 -0.119

Rotational constants (GHz): 1.321, 0.489, 0.392

## CC(C)c1cc2c(F)nccc2nc1/C=N\OC(N)=O, C13H13FN4O2

33
CC(C)c1cc2c(F)nccc2nc1/C=N\OC(N)=O
C 1.133 1.225 0.687
C 0.204 -1.520 1.662
C -0.924 -2.854 -2.727
N -0.737 -1.360 -4.610
H 1.120 0.841 1.705
C -1.057 -2.569 -4.055
C 0.138 -1.111 0.233
F 0.026 0.725 -4.346
H -0.715 2.345 0.943
H -1.432 -3.306 -4.750
H 0.758 -2.418 1.905
H -1.188 -3.819 -2.322
O -1.157 0.115 2.241
H 2.660 1.887 -0.709
C 0.535 0.176 -0.223
H 0.683 1.367 -1.999
N -1.601 0.269 4.503
H 3.029 2.221 0.981
C -0.291 -0.457 -3.813
H -2.146 0.667 5.242
C 0.402 0.414 -1.572
C -1.804 0.772 3.270
H 0.751 3.246 1.344
H 3.186 0.577 0.348
H -1.122 -0.603 4.618
C 0.320 2.519 0.655
C -0.434 -1.845 -1.861
H 0.336 2.960 -0.342
O -2.461 1.734 2.984
N -0.295 -2.093 -0.537
C -0.101 -0.593 -2.413
C 2.590 1.489 0.303
N -0.405 -0.998 2.654

Rotational constants (GHz): 0.612, 0.202, 0.179

## CC(C)c1cc2c(c(C(N)=O)n1)CCCC2, C13H18N2O

34
CC(C)c1cc2c(c(C(N)=O)n1)CCCC2
H -3.114 -1.279 -3.304
H 1.993 -3.980 0.617
H 3.489 0.450 1.375
H -0.409 2.469 0.366
H 3.268 1.915 0.419
C 0.277 -1.223 -0.078
H -3.733 0.008 -1.205
H 0.522 1.054 3.637
C -0.763 -0.677 -0.849
H 1.838 -0.071 3.298
C -1.582 -1.496 -1.820
C 3.149 1.484 1.412
H 3.788 2.032 2.105
H -2.578 2.130 -0.746
C 0.609 -2.697 -0.114
H 2.193 1.523 3.977
N 1.041 -0.514 0.759
C -0.222 1.413 0.215
H -1.764 -0.180 -3.519
C -2.112 1.408 -1.418
H -0.926 -2.161 -2.376
C -2.412 -0.641 -2.769
C 0.805 0.790 0.910
C 1.694 1.540 1.871
O -0.106 -3.529 -0.646
H -2.236 -2.159 -1.250
H -1.657 1.988 -2.227
H 2.231 -2.298 1.041
C 1.550 0.980 3.284
H 1.367 2.582 1.872
H -3.825 1.000 -2.654
C -3.139 0.455 -2.007
N 1.776 -3.009 0.497
C -1.013 0.691 -0.673

Rotational constants (GHz): 0.716, 0.420, 0.285

## CC(C)c1cc2ccccc2nc1C(C)(C)C, C16H21N

38
CC(C)c1cc2ccccc2nc1C(C)(C)C
C 2.846 -3.662 0.587
N 1.046 0.017 1.302
C 0.254 2.364 2.184
C -0.444 1.865 0.917
H -0.068 1.050 -3.058
H 1.571 -3.830 -1.121
H -0.093 -2.050 -1.738
C 0.102 0.490 0.514
C -1.445 0.216 -1.598
H 3.329 -4.614 0.422
H -0.555 -0.607 -3.405
H -2.560 1.455 0.415
H -0.523 3.877 0.137
H -3.046 -0.813 -0.549
H -1.686 0.714 -3.689
C -0.154 2.901 -0.180
C -1.942 1.786 1.245
H -1.798 1.195 -1.298
C 3.227 -2.869 1.694
H 0.098 1.682 3.018
C 0.224 -1.462 -0.884
H 0.923 2.982 -0.332
H -2.297 2.771 1.551
H -3.438 -0.365 -2.214
H -0.609 2.668 -1.139
C -0.904 0.352 -3.021
C 1.869 -3.228 -0.271
H -0.157 3.340 2.445
H 3.997 -3.225 2.364
C -0.360 -0.243 -0.638
H -2.103 1.099 2.076
H -2.369 -1.730 -1.892
H 2.903 -1.032 2.760
C 2.628 -1.656 1.922
C 1.618 -1.189 1.048
C -2.646 -0.729 -1.559
C 1.236 -1.981 -0.053
H 1.327 2.461 2.036

Rotational constants (GHz): 0.702, 0.367, 0.270

## CC(C)c1cc2n[nH]nc2c(CNc2ccns2)c1Cl, C13H14ClN5S

34
CC(C)c1cc2n[nH]nc2c(CNc2ccns2)c1Cl
C 1.446 -1.663 -3.154
C -0.856 -0.343 -0.368
H -0.913 -0.579 -4.064
H 2.288 -1.660 -2.463
N 1.735 -0.598 4.664
N 0.883 3.601 0.284
H 1.588 -0.856 -3.873
H 1.187 4.517 0.566
C -1.034 -1.459 -3.430
H -2.718 1.428 1.542
H -2.373 -0.260 1.871
C 0.868 0.745 -1.682
S 0.951 0.854 4.531
H 1.578 0.781 -2.494
N 1.411 3.010 -0.769
Cl -1.850 -1.756 -0.143
C -0.152 1.802 0.283
C 0.002 -1.026 3.152
H -1.035 -2.342 -4.069
C 0.753 1.833 -0.793
H -0.019 -2.434 -1.819
H 1.511 -2.480 3.860
C -1.915 0.713 1.723
N -1.251 1.116 2.953
H 1.464 -2.598 -3.711
H -2.001 -1.394 -2.935
H -0.573 -1.642 2.479
C 0.116 -1.534 -2.422
C 0.065 -0.349 -1.481
C -0.990 0.687 0.530
C -0.238 0.303 3.416
H -1.006 2.095 2.951
N -0.048 2.960 0.969
C 1.123 -1.472 3.892

Rotational constants (GHz): 0.415, 0.215, 0.178

## CC(C)c1cc2ncncc2cn1, C10H11N3

24
CC(C)c1cc2ncncc2cn1
C -2.231 0.342 2.665
C 1.739 1.277 -2.169
C -0.043 0.893 1.583
C -1.296 0.237 1.615
C -0.731 -0.697 -0.534
C -1.651 -0.579 0.528
H 2.123 1.952 -1.406
H -2.014 0.958 3.532
H 2.470 1.210 -2.974
H 1.083 -0.759 -2.340
H -0.979 -1.319 -1.382
C 2.786 -0.708 -1.035
C -3.621 -1.050 1.541
H 3.523 -0.782 -1.834
H 3.193 -0.077 -0.246
H -4.573 -1.562 1.535
N -3.382 -0.287 2.645
H 2.621 -1.704 -0.626
H 0.249 1.529 2.413
C 0.463 -0.018 -0.467
N -2.846 -1.233 0.500
H 0.821 1.703 -2.573
C 1.488 -0.104 -1.566
N 0.806 0.778 0.593

Rotational constants (GHz): 2.271, 0.471, 0.425